# Conformers (computed, isolated molecules, atoms numbered as in the SMILES, hydrogens last, from a machine-learned potential, ±0.004 eV)

## CP(C)[C@@H]1NCCC[C@@H]1/C=N\O

| conformer | shape | energy above the lowest (eV) |
| --- | --- | --- |
| 1 | C1-P2-C4-N5 -177°; C8-C9-C10-N11 82°; C10-N11-O12-H29 178°; P2 on C4 equatorial; C10 on C9 axial | 0.000 |
| 2 | C1-P2-C4-N5 -143°; C8-C9-C10-N11 159°; C10-N11-O12-H29 -177°; P2 on C4 axial; C10 on C9 equatorial | 0.055 |
| 3 | C1-P2-C4-N5 41°; C8-C9-C10-N11 82°; C10-N11-O12-H29 178°; P2 on C4 equatorial; C10 on C9 axial | 0.080 |
| 4 | C1-P2-C4-N5 -46°; C8-C9-C10-N11 157°; C10-N11-O12-H29 -178°; P2 on C4 axial; C10 on C9 equatorial | 0.081 |

## CP(C)[C@@H]1NCCC[C@H]1/C=N/O

| conformer | shape | energy above the lowest (eV) |
| --- | --- | --- |
| 1 | C1-P2-C4-N5 -168°; C8-C9-C10-N11 -112°; C10-N11-O12-H29 -179°; P2 on C4 equatorial; C10 on C9 equatorial | 0.000 |
| 2 | C1-P2-C4-N5 -63°; C8-C9-C10-N11 -112°; C10-N11-O12-H29 -180°; P2 on C4 equatorial; C10 on C9 equatorial | 0.024 |
| 3 | C1-P2-C4-N5 -66°; C8-C9-C10-N11 122°; C10-N11-O12-H29 -179°; P2 on C4 axial; C10 on C9 axial | 0.036 |
| 4 | C1-P2-C4-N5 -56°; C8-C9-C10-N11 14°; C10-N11-O12-H29 179°; P2 on C4 equatorial; C10 on C9 equatorial | 0.055 |
| 5 | C1-P2-C4-N5 -67°; C8-C9-C10-N11 -118°; C10-N11-O12-H29 -180°; P2 on C4 axial; C10 on C9 axial | 0.093 |

## CP(C)[C@@H]1NCCC[C@H]1/C=N\O

| conformer | shape | energy above the lowest (eV) |
| --- | --- | --- |
| 1 | C1-P2-C4-N5 88°; C8-C9-C10-N11 -100°; C10-N11-O12-H29 -180°; P2 on C4 equatorial; C10 on C9 equatorial | 0.000 |
| 2 | C1-P2-C4-N5 51°; C8-C9-C10-N11 -84°; C10-N11-O12-H29 -178°; P2 on C4 equatorial; C10 on C9 equatorial | 0.003 |
| 3 | C1-P2-C4-N5 -67°; C8-C9-C10-N11 -92°; C10-N11-O12-H29 -179°; P2 on C4 equatorial; C10 on C9 equatorial | 0.029 |
| 4 | C1-P2-C4-N5 -65°; C8-C9-C10-N11 66°; C10-N11-O12-H29 -179°; P2 on C4 equatorial; C10 on C9 equatorial | 0.093 |
| 5 | C1-P2-C4-N5 -165°; C8-C9-C10-N11 67°; C10-N11-O12-H29 -179°; P2 on C4 equatorial; C10 on C9 equatorial | 0.099 |

## CP(C)[C@@H]1NCNC[C@H]1[Si](C)(C)C

| conformer | shape | energy above the lowest (eV) |
| --- | --- | --- |
| 1 | C1-P2-C4-N5 54°; C8-C9-Si10-C11 -150°; P2 on C4 equatorial; Si10 on C9 equatorial | 0.000 |
| 2 | C1-P2-C4-N5 -168°; C8-C9-Si10-C11 -39°; P2 on C4 axial; Si10 on C9 axial | 0.085 |
| 3 | C1-P2-C4-N5 -46°; C8-C9-Si10-C11 -41°; P2 on C4 equatorial; Si10 on C9 equatorial | 0.150 |
| 4 | C1-P2-C4-N5 -66°; C8-C9-Si10-C11 -165° | 0.237 |
| 5 | C1-P2-C4-N5 102°; C8-C9-Si10-C11 -41°; P2 on C4 axial; Si10 on C9 axial | 0.258 |

## CP(C)[C@@H]1O[C@H](Cl)Cc2ccccc21

| conformer | shape | energy above the lowest (eV) |
| --- | --- | --- |
| 1 | C1-P2-C4-O5 56° | 0.000 |
| 2 | C1-P2-C4-O5 -62° | 0.028 |
| 3 | C1-P2-C4-O5 55° | 0.043 |
| 4 | C1-P2-C4-O5 -36° | 0.120 |
| 5 | C1-P2-C4-O5 76° | 0.160 |

## CP(C)[C@@H]1O[C@@H]1NC[C@H]1C[C@@H]2O[C@H](S)NCC[C@@H]2CS1

| conformer | shape | energy above the lowest (eV) |
| --- | --- | --- |
| 1 | C1-P2-C4-O5 -76°; O5-C6-N7-C8 77°; C6-N7-C8-C9 172°; N7-C8-C9-C10 -56°; O12-C13-S14-H37 37°; C8 on C9 equatorial; O12 on C11 axial; C17 on C18 equatorial | 0.000 |
| 2 | C1-P2-C4-O5 -72°; O5-C6-N7-C8 77°; C6-N7-C8-C9 -67°; N7-C8-C9-C10 -178°; O12-C13-S14-H37 -170° | 0.096 |
| 3 | C1-P2-C4-O5 -70°; O5-C6-N7-C8 77°; C6-N7-C8-C9 -67°; N7-C8-C9-C10 -178°; O12-C13-S14-H37 35° | 0.106 |
| 4 | C1-P2-C4-O5 -105°; O5-C6-N7-C8 175°; C6-N7-C8-C9 171°; N7-C8-C9-C10 -65°; O12-C13-S14-H37 -170° | 0.177 |
| 5 | C1-P2-C4-O5 -75°; O5-C6-N7-C8 73°; C6-N7-C8-C9 72°; N7-C8-C9-C10 62°; O12-C13-S14-H37 -177° | 0.210 |